Calculated geometry (gas phase, Å, at the energy minimum)

18
C5H11NSi
H 1.2998 1.6011 -1.3783
H -1.5004 -0.3531 -0.6813
N 1.0130 3.3526 -0.2797
H 0.3279 -1.7764 -1.5217
H -0.8869 1.7639 0.7543
H -1.8702 -2.4017 2.1821
H 1.3176 3.9081 -1.0613
C 0.6762 2.0382 -0.6092
C -0.5108 -0.1272 -0.2983
C -0.2642 1.3035 -0.0071
H -1.7694 -3.0169 -0.1377
H 1.5688 -0.6032 -0.8949
Si -0.9584 -2.6720 1.0507
C 0.5793 -1.0217 -0.7901
H 0.7245 -0.8005 1.3874
H -0.1174 -3.8348 1.4048
C 0.0621 -1.1949 0.6259
H 0.3084 3.8350 0.2545

Structure: N/C=C/[C@H]1C[C@@H]1[SiH3]

18
C5H11NSi
C 1.0954 -0.0633 -0.3965
N 0.1790 -1.4075 2.0132
H 0.9014 2.0339 0.3076
H -1.9400 2.7250 -0.1868
C -0.1028 -1.8966 0.7433
C 0.3661 1.2745 -0.2503
Si -1.4830 1.3191 -0.1433
H -1.9750 0.7231 1.1176
H 0.4030 -0.4247 2.0353
C 1.0218 0.8694 -1.5568
H 1.9182 1.3936 -1.8505
H 2.0539 -0.1043 0.1091
H -2.0812 0.5964 -1.2823
H 0.1033 -1.8208 -1.3324
H -0.6470 -2.8306 0.7253
C 0.3157 -1.3260 -0.3956
H 0.3694 0.5887 -2.3726
H -0.4979 -1.6499 2.7157

Structure: N/C=C\[C@H]1C[C@H]1[SiH3]

41
C13H20N5OPS
H -2.2538 -1.3936 0.3442
H -0.7869 -1.2511 -2.4644
C -3.1470 0.6001 -1.1341
N -1.2849 3.2768 -2.5715
C -1.7546 2.2143 -1.9298
H 3.9769 0.5398 2.9278
N -1.0257 1.3511 -1.1701
C -0.6899 -2.0880 -1.7734
H -0.1316 -3.7670 -0.0685
N -3.4526 3.6741 -3.3080
C -1.3937 -0.7336 0.2050
C -3.0917 1.7847 -1.9274
H 2.5991 1.9444 -0.4463
H -0.0215 1.3347 -1.0770
H 4.0124 1.4596 0.5160
P 1.9108 1.0483 1.7122
H 3.1355 2.9542 0.8934
H -4.0093 0.0024 -0.8951
H -0.4793 0.5008 1.4346
H 3.1192 1.9397 3.6063
S 1.3034 -0.7242 -0.6412
H -0.9063 -2.9007 1.2459
H 0.6523 -1.2538 2.3655
H 2.5340 0.3030 3.9322
N -2.1553 3.9927 -3.2581
C -0.2716 -1.6304 -0.3754
C -3.9286 2.6056 -2.6694
C 2.0711 -0.6755 1.0626
C 2.9963 0.9428 3.1841
C 3.0265 1.9247 0.5549
O -1.0950 -0.2453 1.5011
H -1.6547 -2.5961 -1.7151
H 1.1457 -3.6739 2.1177
H -4.9913 2.4351 -2.7762
C 1.2254 -2.9032 1.3517
H 0.0455 -2.7837 -2.1717
H 2.0716 -3.1623 0.7147
N 1.5199 -1.6238 1.9886
H 3.1187 -0.9227 0.8693
C -1.8672 0.3643 -0.6980
C -0.0715 -2.8645 0.5427

Structure: CP(C)[C@H]1NCC[C@@](C)([C@@H](O)c2cc3cnnnc3[nH]2)S1

24
C9H14O
H -1.5180 -2.5856 1.3276
H -0.7017 3.2110 -0.1622
C -0.3367 -2.4904 -0.4419
C -1.0766 -1.8290 0.6826
C -0.1677 2.4648 1.7837
H 0.7270 2.2192 2.3576
C 0.7961 -0.4315 -1.4530
H 1.6169 -0.1341 -2.0970
C -0.4407 -3.8142 -0.6464
H 0.1081 -4.3032 -1.4395
C 0.9445 1.8713 -0.4071
O -1.1375 0.7382 -0.7246
H -1.0819 -4.4280 -0.0300
C 0.2006 2.9352 0.3831
H 1.2005 -2.3957 -1.9270
H -0.7995 1.5793 1.7398
H 0.8257 3.8267 0.4469
H -1.8574 -1.1707 0.3111
H -0.4017 -1.2169 1.2826
C 0.5736 -1.7517 -1.3195
H 1.7918 1.4761 0.1612
H 1.3731 2.2872 -1.3246
H -0.7110 3.2360 2.3272
C 0.0722 0.7060 -0.8305

Structure: C=C(C)/C=C\C(=O)CCC

29
C11H18
C -0.5881 1.9513 -0.1104
H -0.5331 3.2960 1.6317
H -1.4057 1.3886 0.3475
H -1.3617 -0.6655 -2.7050
C 1.4528 0.7402 0.5763
H 0.2445 1.0843 2.3399
C 0.1371 2.7412 0.9761
C 1.3655 -0.7727 0.9018
H -0.7753 -0.7198 0.9318
C 0.4846 0.9934 -0.6432
C -0.4065 -2.5561 -0.0961
H 1.4631 -0.9628 1.9713
H 1.0173 1.4760 -1.4634
H -2.4727 -2.4890 -0.8426
H 0.4504 -3.0941 -0.5070
C -1.3161 -0.7971 -1.6249
H 2.1563 -1.3260 0.3891
C 0.9253 1.6512 1.6986
H -2.1168 -0.1993 -1.1861
H 0.8140 -0.8724 -1.6203
H 0.8246 3.4560 0.5172
H -1.3043 -2.9518 -2.0578
H 1.7223 2.0384 2.3323
C -1.4659 -2.2909 -1.2074
C 0.0189 -1.1557 0.3113
H -0.8083 -3.1516 0.7222
C 0.0219 -0.4114 -1.0147
H 2.4747 1.0244 0.3251
H -1.0186 2.5753 -0.8929

Structure: C1C[C@H]2C[C@@H]3CCC[C@H]3[C@H]2C1

29
C11H18
C 0.2095 -0.2682 1.4105
C -0.5361 0.1286 -0.7641
C 0.1989 1.3998 -0.3168
H 1.5241 -3.2340 1.4828
H -0.0583 3.4393 -1.1000
H -1.5567 0.1638 -0.3580
C -0.6084 0.3349 -2.2663
H -0.8247 -0.3900 1.7558
H -1.5148 2.6982 -0.4442
H 0.0192 -3.1469 2.3694
C -0.1242 -2.3451 0.3308
H -1.2009 -2.4244 0.4947
H 0.1455 -3.0540 -0.4501
C 0.2459 -0.9072 0.0153
C -0.5969 2.4980 -1.0005
C 0.4500 1.2419 1.1980
H -1.3593 -0.2771 -2.7630
C -0.9199 1.8591 -2.3859
H -0.3202 2.3136 -3.1731
H 0.9050 -1.1523 3.3027
H 1.4640 1.5409 1.4656
H 1.2858 -0.8865 -0.3400
C 1.0657 -1.2200 2.2278
C 0.6485 -2.6112 1.6600
H 2.1236 -1.0276 2.0373
H -0.2360 1.8415 1.7972
H 1.1753 1.3558 -0.8155
H 0.3589 0.1074 -2.7189
H -1.9635 2.0218 -2.6514

Structure: C1C[C@H]2C[C@@H]3CCC[C@H]3[C@@H]2C1